Acidities, calculated (gas phase, 298.15 K, machine-learned potential, ±0.5 kcal/mol):

O=C(OCF)OCCCO

ion formed	atom	deprotonation enthalpy (kcal/mol)
O=C(OCF)OCCC[O-]	O	370.6

C#CC1CC1S(N)(=O)=O

ion formed	atom	deprotonation enthalpy (kcal/mol)
C#CC1CC1S([NH-])(=O)=O	N	341.2
[C-]#CC1CC1S(N)(=O)=O	C	361.9
C#CC1C[C-]1S(N)(=O)=O	C	365.7

OCCCc1cccc([SiH3])c1

ion formed	atom	deprotonation enthalpy (kcal/mol)
[O-]CCCc1cccc([SiH3])c1	O	368.2

CNc1nc(Cl)cc(C(=O)O)c1Br

ion formed	atom	deprotonation enthalpy (kcal/mol)
C[N-]c1nc(Cl)cc(C(=O)O)c1Br	N	341.3

CC(=O)Oc1cc(N(C)C)n[nH]1

ion formed	atom	deprotonation enthalpy (kcal/mol)
CC(=O)Oc1cc(N(C)C)n[n-]1	N	343.8
[CH2-]C(=O)Oc1cc(N(C)C)n[nH]1	C	353.4